Calculated isomers (gas phase, 298.15 K):

**C15H15NO2 (±0.8 kcal/mol)**

{"isomer": "C=C[C@@H](OC/C=C/C(C)=O)c1ccc(C#N)cc1", "relative_enthalpy_kcal_per_mol": 50.1}
{"isomer": "Cc1ccc(/C(COc2ccccc2)=N/O)cc1", "relative_enthalpy_kcal_per_mol": 49.4}
{"isomer": "Cc1ccc(C/C(=N/O)Oc2ccccc2)cc1", "relative_enthalpy_kcal_per_mol": 46.2}
{"isomer": "C=C[C@@H](OC(=O)CC1CC1)c1ccc(C#N)cc1", "relative_enthalpy_kcal_per_mol": 40.1}
{"isomer": "C=C[C@@H](OC(=O)CC(=C)C)c1ccc(C#N)cc1", "relative_enthalpy_kcal_per_mol": 30.7}
{"isomer": "CC(=O)O[C@@H](Cc1ccccc1)c1ccncc1", "relative_enthalpy_kcal_per_mol": 0.0}

**C12H17ClN3O2PS (±0.3 kcal/mol)**

{"isomer": "C[P@@](c1cnncc1Cl)[C@@H](CC(=O)[C@@H]1CC[C@@H]1S)NO", "relative_enthalpy_kcal_per_mol": 2.9}
{"isomer": "C[P@@](c1cnncc1Cl)[C@@H](CC(=O)[C@H]1CC[C@H]1S)NO", "relative_enthalpy_kcal_per_mol": 2.5}
{"isomer": "C[P@@](c1cnncc1Cl)[C@@H](CC(=O)[C@@H]1CC[C@H]1S)NO", "relative_enthalpy_kcal_per_mol": 1.5}
{"isomer": "C[P@@](c1cnncc1Cl)[C@@H](CC(=O)[C@H]1CC[C@@H]1S)NO", "relative_enthalpy_kcal_per_mol": 0.0}